Bond dissociation enthalpy by substituent, calculated (isolated molecules, 298.15 K, machine-learned potential, ±2 kJ/mol)

{"substituent": "isopropyl", "molecule": "CC(C)CC(=O)C(=O)CS", "product": "CC(C)[CH]C(=O)C(=O)CS + [H]", "bond_dissociation_enthalpy_kj_per_mol": 376.7}
{"substituent": "ethyl", "molecule": "CCCC(=O)C(=O)CS", "product": "CC[CH]C(=O)C(=O)CS + [H]", "bond_dissociation_enthalpy_kj_per_mol": 376.1}
{"substituent": "H", "molecule": "CC(=O)C(=O)CS", "product": "[CH2]C(=O)C(=O)CS + [H]", "bond_dissociation_enthalpy_kj_per_mol": 398.2}
{"substituent": "dimethylphosphino", "molecule": "CP(C)CC(=O)C(=O)CS", "product": "CP(C)[CH]C(=O)C(=O)CS + [H]", "bond_dissociation_enthalpy_kj_per_mol": 362.1}
{"substituent": "4-fluorophenyl", "molecule": "O=C(CS)C(=O)Cc1ccc(F)cc1", "product": "O=C([CH]c1ccc(F)cc1)C(=O)CS + [H]", "bond_dissociation_enthalpy_kj_per_mol": 342.5}
{"substituent": "2-oxopropyl", "molecule": "CC(=O)CCC(=O)C(=O)CS", "product": "CC(=O)C[CH]C(=O)C(=O)CS + [H]", "bond_dissociation_enthalpy_kj_per_mol": 387.0}

{"substituent": "4-pyridyl", "molecule": "O=C(Cc1ccncc1)CC(O)S", "product": "O=[C]Cc1ccncc1 + [CH2]C(O)S", "bond_dissociation_enthalpy_kj_per_mol": 352.4}
{"substituent": "methoxymethyl", "molecule": "COCCC(=O)CC(O)S", "product": "COCC[C]=O + [CH2]C(O)S", "bond_dissociation_enthalpy_kj_per_mol": 355.7}
{"substituent": "hydroxy", "molecule": "O=C(CO)CC(O)S", "product": "O=[C]CO + [CH2]C(O)S", "bond_dissociation_enthalpy_kj_per_mol": 359.7}
{"substituent": "H", "molecule": "CC(=O)CC(O)S", "product": "C[C]=O + [CH2]C(O)S", "bond_dissociation_enthalpy_kj_per_mol": 351.0}
{"substituent": "bromo", "molecule": "O=C(CBr)CC(O)S", "product": "O=[C]CBr + [CH2]C(O)S", "bond_dissociation_enthalpy_kj_per_mol": 347.3}
{"substituent": "methoxy", "molecule": "COCC(=O)CC(O)S", "product": "COC[C]=O + [CH2]C(O)S", "bond_dissociation_enthalpy_kj_per_mol": 351.3}